# Calculated tautomers (gas phase, 298.15 K, from a machine-learned potential, ±1.9 kJ/mol)

tautomer A: tautomer B; ΔH (A to B) (kJ/mol); ΔG (A to B) (kJ/mol)
CCCC(C)=CO: CCCC(C)C=O; -31; -30
CCCC(C)=[N+]([O-])O: CCCC(C)[N+](=O)[O-]; -49; -48
COC(O)=C(C)C=C(O)O: COC(=O)C(C)CC(=O)O; -198; -197
COC(=O)C(C)C=C(O)O: COC(=O)C(C)CC(=O)O; -93; -97
COC(O)=C(C)CC(=O)O: COC(=O)C(C)CC(=O)O; -104; -104
COC(O)=C(C)CC(C)(C)C: COC(=O)C(C)CC(C)(C)C; -115; -113
C=C(O)CC(C)=C(O)OC: COC(=O)C(C)CC(C)=O; -158; -160
COC(=O)C(C)C=C(C)O: COC(=O)C(C)CC(C)=O; -38; -43
COC(O)=C(C)CC(C)=O: COC(=O)C(C)CC(C)=O; -102; -103
COC(O)=C(C)C=C(C)O: COC(=O)C(C)CC(C)=O; -138; -139
COC(O)=C(C)CC(F)(F)F: COC(=O)C(C)CC(F)(F)F; -108; -107
COC(=O)C(C)C=C(N)O: COC(=O)C(C)CC(N)=O; -89; -91
COC(O)=C(C)C=C(N)O: COC(=O)C(C)CC(N)=O; -193; -190
COC(O)=C(C)CC(N)=O: COC(=O)C(C)CC(N)=O; -96; -95
COC(O)=C(C)CC(=N)O: COC(=O)C(C)CC(N)=O; -158; -159
COC(O)=C(C)CCO: COC(=O)C(C)CCO; -102; -99
COC(O)=C(C)CCc1ccccc1: COC(=O)C(C)CCc1ccccc1; -106; -105
COC(O)=C(C)CF: COC(=O)C(C)CF; -108; -106
COC(O)=C(C)CN(C)C: COC(=O)C(C)CN(C)C; -87; -88
COC(O)=C(C)CS(C)(=O)=O: COC(=O)C(C)CS(C)(=O)=O; -85; -85